Calculated forces (±0.009 eV/Å), one bond to hydrogen stretched or pressed. Atoms in the order of the SMILES, hydrogens last

| molecule | bond | relaxed length (Å) | length (Å) | force on H, away from its neighbour (eV/Å) | energy above the relaxed shape (eV) |
| --- | --- | --- | --- | --- | --- |
| COC(=O)[C@](N)(O)Cc1ccccc1 | C10–H23 | 1.081 | 0.952 | 6.651 | 0.378 |